# Enthalpies of isomers (computed, gas phase, 298.15 K)

## C14H16O2 (±1.1 kJ/mol)

isomer: relative enthalpy (kJ/mol)
- O=C(O)C[C@@H]1C[C@H]1/C=C/Cc1ccccc1: 4.5
- O=C(O)C[C@@H]1C[C@@H]1/C=C\Cc1ccccc1: 4.3
- O=C(O)C[C@@H]1C[C@H]1/C=C\Cc1ccccc1: 1.0
- O=C(O)C[C@@H]1C[C@@H]1/C=C/Cc1ccccc1: 0.0

## C7H11NO4 (±0.9 kJ/mol)

- CC(=O)O[C@@H]1CO[C@@H](C(N)=O)C1: 4.6
- CC(=O)O[C@@H]1CO[C@H](C(N)=O)C1: 0.0

## C16H19N3O2S (±1.3 kJ/mol)

- NC(=O)N1CCCC[C@@H]1/C=N\c1cc2cccc(CO)c2s1: 21.8
- NC(=O)N1CCCC[C@@H]1/C=N/c1cc2cccc(CO)c2s1: 0.0

## C6H9NO4 (±2 kJ/mol)

- O=C1CC[C@@H]([N+](=O)[O-])C[C@H]1O: 320.8
- CC(=O)COC(=O)[C@@H](N)C=O: 112.7
- CO[C@@H]1C(=O)NC(=O)[C@@H]1CO: 61.7
- CC(=O)NCOC(=O)/C=C\O: 27.6
- NC(=O)[C@@H]1C[C@H](C(=O)O)CO1: 0.0

## C11H12FNO2 (±1 kJ/mol)

- Nc1ccc([C@@H]2COC(=O)[C@@H]2CF)cc1: 1.9
- Nc1ccc([C@@H]2COC(=O)[C@H]2CF)cc1: 0.0

## C13H18F6O3 (±1.3 kJ/mol)

- C[C@@H](O[C@@]1(C)[C@@H](F)C[C@H]2CC[C@]21[C@@H](O)OC(F)(F)F)C(F)F: 13.0
- C[C@@H](O[C@@]1(C)[C@@H](F)C[C@@H]2CC[C@@]21[C@H](O)OC(F)(F)F)C(F)F: 8.9
- C[C@@H](O[C@@]1(C)[C@@H](F)C[C@@H]2CC[C@@]21[C@@H](O)OC(F)(F)F)C(F)F: 0.0